**Interaction energies (computed, gas phase, molecules kept rigid in the shapes that they have in contact, zero with the same shapes far apart, ±0.4 kJ/mol)**

CCC#[N+][O-] and N, N···N:

{"distance_angstrom": 2.72, "energy_kj_per_mol": -10.1}
{"distance_angstrom": 2.92, "energy_kj_per_mol": -17.9}
{"distance_angstrom": 3.12, "energy_kj_per_mol": -19.6}
{"distance_angstrom": 3.32, "energy_kj_per_mol": -18.6}
{"distance_angstrom": 3.52, "energy_kj_per_mol": -16.7}
{"distance_angstrom": 3.82, "energy_kj_per_mol": -13.6}
{"distance_angstrom": 4.12, "energy_kj_per_mol": -10.8}
{"distance_angstrom": 4.62, "energy_kj_per_mol": -7.3}
{"distance_angstrom": 5.12, "energy_kj_per_mol": -5.0}
{"distance_angstrom": 6.12, "energy_kj_per_mol": -2.5}
{"distance_angstrom": 7.12, "energy_kj_per_mol": -1.5}
{"distance_angstrom": 9.12, "energy_kj_per_mol": -0.6}

COC=O and c1ccc2ccccc2c1, C···C:

{"distance_angstrom": 2.97, "energy_kj_per_mol": -8.4}
{"distance_angstrom": 3.17, "energy_kj_per_mol": -16.8}
{"distance_angstrom": 3.37, "energy_kj_per_mol": -18.8}
{"distance_angstrom": 3.57, "energy_kj_per_mol": -17.8}
{"distance_angstrom": 3.77, "energy_kj_per_mol": -15.5}
{"distance_angstrom": 4.07, "energy_kj_per_mol": -11.8}
{"distance_angstrom": 4.37, "energy_kj_per_mol": -8.7}
{"distance_angstrom": 4.87, "energy_kj_per_mol": -5.0}
{"distance_angstrom": 5.37, "energy_kj_per_mol": -2.9}
{"distance_angstrom": 6.37, "energy_kj_per_mol": -0.9}
{"distance_angstrom": 7.37, "energy_kj_per_mol": -0.3}
{"distance_angstrom": 9.37, "energy_kj_per_mol": 0.0}

NC=O and C1CCOC1, H···O:

{"distance_angstrom": 1.46, "energy_kj_per_mol": -12.9}
{"distance_angstrom": 1.66, "energy_kj_per_mol": -36.0}
{"distance_angstrom": 1.86, "energy_kj_per_mol": -41.0}
{"distance_angstrom": 2.06, "energy_kj_per_mol": -38.4}
{"distance_angstrom": 2.26, "energy_kj_per_mol": -33.2}
{"distance_angstrom": 2.56, "energy_kj_per_mol": -25.1}
{"distance_angstrom": 2.86, "energy_kj_per_mol": -18.5}
{"distance_angstrom": 3.36, "energy_kj_per_mol": -11.1}
{"distance_angstrom": 3.86, "energy_kj_per_mol": -6.9}
{"distance_angstrom": 4.86, "energy_kj_per_mol": -3.1}
{"distance_angstrom": 5.86, "energy_kj_per_mol": -1.6}
{"distance_angstrom": 7.86, "energy_kj_per_mol": -0.6}

CCCC(C)C and S, C···S:

{"distance_angstrom": 3.54, "energy_kj_per_mol": -2.9}
{"distance_angstrom": 3.74, "energy_kj_per_mol": -6.2}
{"distance_angstrom": 3.94, "energy_kj_per_mol": -7.0}
{"distance_angstrom": 4.14, "energy_kj_per_mol": -6.5}
{"distance_angstrom": 4.34, "energy_kj_per_mol": -5.6}
{"distance_angstrom": 4.64, "energy_kj_per_mol": -4.2}
{"distance_angstrom": 4.94, "energy_kj_per_mol": -3.0}
{"distance_angstrom": 5.44, "energy_kj_per_mol": -1.7}
{"distance_angstrom": 5.94, "energy_kj_per_mol": -1.0}
{"distance_angstrom": 6.94, "energy_kj_per_mol": -0.4}
{"distance_angstrom": 7.94, "energy_kj_per_mol": -0.2}
{"distance_angstrom": 9.94, "energy_kj_per_mol": 0.0}

CC#C/C=N/O and CSC, H···S:

{"distance_angstrom": 1.88, "energy_kj_per_mol": -13.2}
{"distance_angstrom": 2.08, "energy_kj_per_mol": -30.9}
{"distance_angstrom": 2.28, "energy_kj_per_mol": -34.8}
{"distance_angstrom": 2.48, "energy_kj_per_mol": -32.7}
{"distance_angstrom": 2.68, "energy_kj_per_mol": -28.3}
{"distance_angstrom": 2.98, "energy_kj_per_mol": -21.3}
{"distance_angstrom": 3.28, "energy_kj_per_mol": -15.4}
{"distance_angstrom": 3.78, "energy_kj_per_mol": -9.0}
{"distance_angstrom": 4.28, "energy_kj_per_mol": -5.4}
{"distance_angstrom": 5.28, "energy_kj_per_mol": -2.2}
{"distance_angstrom": 6.28, "energy_kj_per_mol": -0.9}
{"distance_angstrom": 8.28, "energy_kj_per_mol": -0.3}

CC(N)=C=O and CCO, N···H:

{"distance_angstrom": 1.61, "energy_kj_per_mol": -8.4}
{"distance_angstrom": 1.81, "energy_kj_per_mol": -23.3}
{"distance_angstrom": 2.01, "energy_kj_per_mol": -26.5}
{"distance_angstrom": 2.21, "energy_kj_per_mol": -24.8}
{"distance_angstrom": 2.41, "energy_kj_per_mol": -21.3}
{"distance_angstrom": 2.71, "energy_kj_per_mol": -15.9}
{"distance_angstrom": 3.01, "energy_kj_per_mol": -11.5}
{"distance_angstrom": 3.51, "energy_kj_per_mol": -6.6}
{"distance_angstrom": 4.01, "energy_kj_per_mol": -3.8}
{"distance_angstrom": 5.01, "energy_kj_per_mol": -1.5}
{"distance_angstrom": 6.01, "energy_kj_per_mol": -0.6}
{"distance_angstrom": 8.01, "energy_kj_per_mol": -0.2}